Isomers (computed, isolated molecules, 298.15 K, machine-learned potential, ±0.2 kcal/mol):

C13H19N5O4S2

isomer: ΔH relative to the lowest isomer listed (kcal/mol)
CS(=O)(=O)[C@@H]1SCCC[C@@H]1C(=O)N[C@@H]1Cc2c(C(N)=O)n[nH]c2N1: 0.0
CS(=O)(=O)[C@@H]1SCCC[C@H]1C(=O)N[C@H]1Cc2c(C(N)=O)n[nH]c2N1: 4.5
CS(=O)(=O)[C@@H]1SCCC[C@H]1C(=O)N[C@@H]1Cc2c(C(N)=O)n[nH]c2N1: 5.2
CS(=O)(=O)[C@@H]1SCCC[C@@H]1C(=O)N[C@H]1Cc2c(C(N)=O)n[nH]c2N1: 5.4

C3H7NO

C=NCCO: 0.0
O[C@@H]1CCN1: 0.7
NC[C@@H]1CO1: 10.3

C8H10N2O2

C=C[C@@H](N/C=C\CC#N)C(=O)O: 0.0
C=C[C@@H](N/C=C/CC#N)C(=O)O: 0.3

C5H7ClO3

O=C(O)[C@@H](Cl)C[C@@H]1CO1: 0.0
O=C(O)[C@@H](Cl)C[C@H]1CO1: 0.1